Proton affinities, computed (gas phase, 298.15 K, ±0.4 kcal/mol)

NCCCCCl

ion formed	atom	proton affinity (kcal/mol)
[NH3+]CCCCCl	N	223.0

NCCCCN

ion formed	atom	proton affinity (kcal/mol)
NCCCC[NH3+]	N	239.0

NCCCF

ion formed	atom	proton affinity (kcal/mol)
[NH3+]CCCF	N	221.5

NCCCN

ion formed	atom	proton affinity (kcal/mol)
NCCC[NH3+]	N	233.9

NCCCO

ion formed	atom	proton affinity (kcal/mol)
[NH3+]CCCO	N	226.9

NCCC[N+](=O)[O-]

ion formed	atom	proton affinity (kcal/mol)
[NH3+]CCC[N+](=O)[O-]	N	218.5